Relaxed molecules, calculated positions (Å). Atoms in the order of the SMILES, hydrogens last

## N[C@H](C(=O)NCCCO)[C@@H]1CO1

atom x y z
N1 -1.052 -1.517 -1.945
C2 -1.514 -1.347 -0.570
C3 -1.397 0.108 -0.118
O4 -2.015 0.500 0.863
N5 -0.565 0.868 -0.850
C6 -0.117 2.152 -0.345
C7 0.977 2.016 0.709
C8 2.315 1.563 0.149
O9 2.247 0.347 -0.576
C10 -0.667 -2.224 0.323
C11 -0.447 -1.958 1.741
O12 0.585 -1.695 0.770
H13 -1.711 -1.108 -2.595
H14 -0.971 -2.497 -2.175
H15 -2.560 -1.629 -0.410
H16 0.036 0.367 -1.487
H17 -0.983 2.653 0.082
H18 0.240 2.741 -1.190
H19 1.123 2.984 1.197
H20 0.634 1.322 1.479
H21 2.689 2.303 -0.560
H22 3.046 1.488 0.960
H23 1.828 -0.320 -0.017
H24 -0.598 -3.255 -0.010
H25 -0.231 -2.790 2.399
H26 -0.893 -1.077 2.178

## O=C(O)c1ncccc1CO

atom x y z
O1 1.322 2.300 0.498
C2 0.157 2.032 0.333
O3 -0.791 2.959 0.370
C4 -0.365 0.644 0.071
N5 -1.681 0.615 -0.163
C6 -2.265 -0.556 -0.408
C7 -1.553 -1.748 -0.424
C8 -0.190 -1.708 -0.171
C9 0.447 -0.497 0.088
C10 1.931 -0.474 0.372
O11 2.676 0.179 -0.630
H12 -1.626 2.489 0.181
H13 -3.330 -0.534 -0.593
H14 -2.057 -2.680 -0.630
H15 0.392 -2.619 -0.174
H16 2.108 -0.021 1.350
H17 2.285 -1.503 0.404
H18 2.541 1.121 -0.475